# Reaction enthalpies from bond strengths, calculated (gas phase, 298.15 K, bond dissociation enthalpies in kcal/mol, ±0.4 kcal/mol)

C#CC(C)CF + N (ammonia) -> C#CC(C)CN + F (hydrogen fluoride)
Broken: C-F in C#CC(C)CF 114.0, N-H in N (ammonia) 107.2
Formed: C-N in C#CC(C)CN 87.8, F-H in F (hydrogen fluoride) 136.3
ΔH = 221.2 - 224.1 = -2.9 kcal/mol

C#CC(C)CS + N (ammonia) -> CC(N)CS + C#C (acetylene)
Broken: C-C in C#CC(C)CS 122.7, N-H in N (ammonia) 107.2
Formed: C-N in CC(N)CS 86.1, C-H in C#C (acetylene) 133.2
ΔH = 229.9 - 219.3 = 10.6 kcal/mol